## Heats of reaction, calculated (gas phase, 298.15 K, machine-learned potential, ±0.05 eV)

| reaction | type | ΔH (eV) |
| --- | --- | --- |
| Cc1c(B(O)O)ccc2cc(NCc3csnn3)c3[nH]ncc3c12 + C = CNc1cc2ccc(B(O)O)c(C)c2c2cn[nH]c12 + Cc1csnn1 | exchange of groups with methane | 0.206 |
| Cc1c(B(O)O)ccc2cc(NCc3csnn3)c3[nH]ncc3c12 + ClCl = OB(O)c1ccc2cc(NCc3csnn3)c3[nH]ncc3c2c1CCl + Cl | chlorination of a saturated carbon | -1.200 |